Geometry, computed (gas phase, Å, at the energy minimum)

19
C5H7ClN4O2
N -0.799 1.453 -1.592
N -1.979 2.691 -0.211
C 0.162 -0.846 0.399
N -1.839 0.340 0.288
H -2.483 0.630 1.017
H 0.971 -1.205 2.348
H 0.913 -3.406 1.156
H -0.316 3.069 -2.927
C 1.280 -1.306 1.313
H 2.018 -2.767 -0.069
N -1.533 3.493 -1.243
H -0.356 0.631 -1.970
O 0.076 -1.111 -0.769
C 1.730 -2.708 0.977
O -0.688 -0.064 1.088
C -0.823 2.736 -2.040
C -1.529 1.490 -0.451
H 2.575 -2.983 1.602
Cl 2.619 -0.139 1.083
SMILES: C[C@@H](Cl)C(=O)ONc1nnc[nH]1

38
C12H20N4OSi
H 2.567 -0.971 -5.607
C 0.510 -0.948 -4.957
H 1.080 -0.065 5.618
H 1.641 -0.382 3.973
C 0.106 -0.103 -2.727
C -1.275 -1.883 4.257
C -1.714 1.215 1.547
H -0.649 0.667 -4.437
Si -0.800 -0.100 4.019
O -1.501 1.637 -2.473
C -0.869 0.624 -0.436
H -1.187 -2.171 5.306
H 0.077 -0.959 -5.956
N -1.714 1.413 0.241
H 2.582 -1.288 -3.154
H -1.991 0.865 5.951
N -0.058 -0.293 0.083
N -0.414 -0.249 -4.073
C -2.000 1.043 4.874
H 1.874 0.522 -1.634
H -3.023 0.886 4.526
C 1.518 0.512 -2.665
H -2.388 1.827 2.134
H 0.563 -1.988 -4.620
H 1.458 1.547 -3.014
H 0.147 -1.089 -2.258
H -1.744 2.091 4.713
N -0.059 -0.472 1.404
C 0.949 0.210 4.571
C 1.918 -0.361 -4.977
H 1.220 1.261 4.462
C -0.830 0.785 -1.942
H 1.885 0.640 -5.415
H -2.303 -2.066 3.942
C -0.883 0.264 2.162
C 2.469 -0.277 -3.558
H -0.622 -2.528 3.670
H 3.458 0.182 -3.552
SMILES: C[Si](C)(C)c1cnc(C(=O)[C@@H]2CCCCN2)nn1

21
C6H8N2O5
C -0.335 -0.265 -1.594
H -1.023 -1.221 1.611
C 0.371 -1.238 -2.491
H -1.471 2.350 -1.079
C 0.265 0.429 1.215
C -0.509 1.982 -0.725
O 1.102 -2.418 1.920
N 0.070 1.025 -1.639
H -0.768 -0.125 3.011
H -0.371 -1.862 -2.982
H 0.901 1.264 -2.146
H 0.993 -1.879 -1.869
C -0.308 -0.609 2.155
O 1.434 0.531 0.943
O -1.220 -0.605 -0.816
H 0.173 2.826 -0.626
O -1.658 1.797 1.368
N 0.792 -1.478 2.634
H 0.993 -0.749 -3.238
C -0.759 1.413 0.661
O 1.327 -1.171 3.686
SMILES: CC(=O)NCC(=O)C(=O)C[N+](=O)[O-]

20
C5H11NO2S
H -0.598 0.847 -2.178
H 1.803 2.141 0.515
H 0.142 -2.188 -0.433
C 0.561 0.406 0.800
H -1.088 -2.735 0.727
H 2.218 0.172 2.237
C -0.223 1.410 -1.324
H -2.477 0.774 -0.148
H -1.787 -0.277 1.112
O 0.389 -0.283 1.800
H 0.825 1.629 -1.492
H -0.772 2.351 -1.251
S -2.054 -1.372 -1.010
N -0.403 0.620 -0.123
C -1.710 0.032 0.074
O 2.760 0.734 1.662
H -0.992 -3.472 -0.888
H 2.359 0.702 -0.348
C 1.924 1.057 0.591
C -0.877 -2.550 -0.323
SMILES: CSCN(C)C(=O)CO

24
C9H12O2Si
H -2.381 -2.897 0.976
H -1.936 -0.016 0.450
C 0.057 1.452 1.103
H -0.288 -1.457 -1.684
C -1.172 -0.942 -1.311
H -2.022 -1.602 -1.505
C 0.171 0.201 0.497
C -1.399 0.295 -2.143
O -0.997 0.119 -3.418
C 2.453 1.715 1.104
H -0.927 1.845 1.320
H 0.011 -3.059 0.878
H 1.565 -1.251 -0.266
Si -1.117 -2.173 1.232
C 1.449 -0.281 0.199
H 3.560 0.081 0.258
C 1.187 2.203 1.406
H -1.030 -1.816 2.660
O -1.901 1.316 -1.754
C -1.061 -0.613 0.179
C 2.580 0.470 0.497
H -1.209 0.937 -3.885
H 3.332 2.299 1.337
H 1.076 3.173 1.870
SMILES: O=C(O)C[C@@H]([SiH3])c1ccccc1

27
C12H9FO5
O 1.354 0.069 2.096
H -1.631 -0.134 -2.664
O -3.037 0.580 -0.883
C 0.593 0.255 -0.119
O -4.591 -0.873 -1.257
C 0.659 0.831 1.253
C -3.509 -0.610 -0.517
H 2.106 -0.100 3.955
C -0.707 -0.176 -2.107
H 1.980 1.584 3.368
H -1.929 0.722 0.854
O -3.054 -1.331 0.328
C 1.721 -0.320 -0.730
H -1.801 2.054 -0.298
F 0.320 -1.230 -3.925
O 0.120 1.866 1.568
H 0.520 0.721 3.882
H 2.483 -1.259 -2.517
C -1.840 0.974 -0.197
C -0.620 0.335 -0.817
H -4.909 -1.732 -0.962
C 0.414 -0.744 -2.682
C 1.625 -0.823 -2.030
H 5.106 -0.474 0.749
C 4.127 -0.426 0.340
C 1.495 0.613 3.414
C 3.006 -0.372 -0.102
SMILES: C#Cc1cc(F)cc(COC(=O)O)c1C(=O)OC